## Calculated geometry and vibrations (gas phase, Å, at the energy minimum)

### C1CC[C@@H]2C[C@]2(CC[C@@H]2CC[C@@H]3CCC[C@H]3O2)NC1, C17H29NO

Vibrational wavenumbers, cm⁻¹: 29, 34, 68, 71, 90, 116, 146, 180, 196, 218, 268, 277, 299, 302, 350, 368, 372, 388, 412, 428, 460, 492, 516, 525, 542, 575, 588, 621, 649, 678, 729, 764, 770, 787, 821, 823, 876, 878, 879, 889, 896, 904, 916, 926, 946, 958, 971, 974, 987, 1008, 1016, 1028, 1034, 1038, 1077, 1089, 1096, 1112, 1121, 1126, 1135, 1140, 1151, 1164, 1174, 1177, 1202, 1206, 1215, 1239, 1240, 1254, 1260, 1278, 1281, 1283, 1298, 1315, 1318, 1325, 1332, 1336, 1345, 1365, 1373, 1377, 1380, 1389, 1395, 1400, 1404, 1406, 1411, 1418, 1426, 1439, 1477, 1479, 1484, 1488, 1490, 1494, 1494, 1500, 1502, 1504, 1516, 1522, 1554, 2947, 2962, 2998, 3012, 3021, 3022, 3024, 3026, 3028, 3035, 3039, 3055, 3057, 3064, 3065, 3069, 3073, 3073, 3075, 3076, 3083, 3094, 3106, 3114, 3122, 3124, 3144, 3237, 3525
Zero-point energy: 277.8 kcal/mol
Entropy at 298.15 K (vibrations below 60 cm^-1 counted as 60): 552.5 J/(mol K)
Rotational constants (GHz): 0.858, 0.185, 0.178

48
C1CC[C@@H]2C[C@]2(CC[C@@H]2CC[C@@H]3CCC[C@H]3O2)NC1 C17H29NO
H 1.795 1.391 2.465
H -3.744 0.707 -1.835
C -2.663 1.936 -0.324
C -1.794 0.789 -0.738
C 0.860 0.176 0.967
H 2.182 -2.270 -2.195
H -0.048 -0.067 1.513
H -0.386 2.031 -1.715
C -0.364 1.133 -1.096
H 4.936 -0.142 -0.928
H -4.263 2.786 0.770
C 0.570 1.392 0.085
H -2.534 1.844 -2.567
H -2.923 -2.239 0.173
C 4.715 -1.064 -0.385
C -4.149 -0.684 0.960
H 4.539 -1.941 -2.386
C -3.158 -1.203 -0.072
C 1.992 0.442 1.963
C 2.690 -2.220 -1.234
H -5.212 0.716 -0.287
H -2.158 2.896 -0.340
H 2.403 -0.094 -1.133
H 4.672 -3.130 -1.111
O 1.108 -1.007 0.187
C -3.706 1.846 0.768
H 3.502 1.297 0.648
C 3.517 -0.842 0.527
H 5.617 -1.348 0.155
H 2.374 -3.078 -0.641
H -1.156 -1.084 -0.410
H -3.656 -0.688 1.936
H -3.194 1.789 1.734
C 3.383 0.441 1.319
H 1.965 -0.339 2.727
C 4.234 -2.167 -1.366
H -5.496 0.903 1.423
H 0.047 0.333 -1.721
H -4.979 -1.393 1.015
H 4.152 0.531 2.088
C -2.854 1.299 -1.690
C -4.715 0.704 0.686
H -3.633 -1.214 -1.063
C 2.363 -0.961 -0.454
H 3.427 -1.693 1.214
H 1.504 1.809 -0.300
H 0.134 2.161 0.728
N -1.894 -0.485 -0.062

### C1CC[C@H]2C[C@H]2C1, C7H12

Vibrational wavenumbers, cm⁻¹: 145, 260, 348, 374, 433, 493, 616, 748, 785, 811, 836, 874, 918, 932, 949, 995, 1042, 1053, 1081, 1108, 1122, 1134, 1154, 1204, 1216, 1241, 1289, 1308, 1354, 1377, 1382, 1391, 1399, 1426, 1488, 1497, 1498, 1504, 1515, 3020, 3021, 3027, 3028, 3063, 3075, 3081, 3084, 3132, 3154, 3165, 3223
Zero-point energy: 110.6 kcal/mol
Entropy at 298.15 K (vibrations below 60 cm^-1 counted as 60): 324.2 J/(mol K)
Rotational constants (GHz): 3.839, 3.015, 2.061

19
C1CC[C@H]2C[C@H]2C1 C7H12
C -0.143 1.370 -0.058
H 0.083 2.382 -0.369
H 0.028 -1.351 -2.126
H -2.302 1.735 -0.449
H -0.296 -0.984 1.589
H 1.774 1.118 0.829
C -0.243 -1.031 -1.120
H -1.112 -1.628 -0.831
H -1.966 0.287 0.602
C 0.739 0.843 1.051
H -0.694 0.879 -2.136
H 1.021 -2.413 -0.054
C -1.591 0.986 -0.133
H 0.478 1.328 1.994
H 1.841 -0.951 -0.580
H 1.425 -1.002 1.912
C 0.906 -1.334 -0.162
C 0.675 -0.675 1.192
C -0.621 0.442 -1.150

### C1CC[C@@H]2C[C@@H]2CC1, C8H14

Vibrational wavenumbers, cm⁻¹: 171, 188, 290, 312, 334, 365, 428, 506, 547, 747, 752, 820, 850, 864, 876, 909, 946, 946, 1009, 1040, 1050, 1070, 1078, 1084, 1130, 1138, 1192, 1215, 1237, 1240, 1260, 1293, 1309, 1344, 1367, 1385, 1391, 1397, 1416, 1443, 1488, 1488, 1489, 1496, 1506, 1512, 3009, 3017, 3019, 3025, 3032, 3059, 3063, 3067, 3068, 3074, 3134, 3142, 3153, 3226
Zero-point energy: 128.7 kcal/mol
Entropy at 298.15 K (vibrations below 60 cm^-1 counted as 60): 345.1 J/(mol K)
Rotational constants (GHz): 3.063, 2.021, 1.384

22
C1CC[C@@H]2C[C@@H]2CC1 C8H14
C 0.516 0.177 -1.710
H 0.715 1.253 -1.694
C -0.920 -0.073 -1.243
H 0.690 -0.586 2.461
H -1.510 1.820 -0.319
H 2.534 -0.730 1.007
C -1.300 0.788 -0.064
H 2.549 -0.393 -1.362
H -2.327 -0.822 1.057
C -2.079 0.230 1.096
H 0.030 -1.458 1.100
C -0.624 0.580 1.261
H 0.616 -0.140 -2.751
C 1.577 -0.556 -0.892
H 1.381 -1.632 -0.960
H -2.820 0.854 1.573
C 1.687 -0.183 0.586
H -1.038 -1.130 -0.992
H -0.418 1.482 1.822
H 1.926 0.880 0.681
C 0.431 -0.488 1.404
H -1.617 0.125 -2.060

### C1CC[C@@H]2C[C@H]2CC1, C8H14

Vibrational wavenumbers, cm⁻¹: 158, 205, 285, 311, 356, 368, 430, 474, 515, 738, 765, 820, 834, 858, 901, 908, 911, 984, 995, 1034, 1034, 1062, 1071, 1099, 1130, 1147, 1197, 1224, 1237, 1252, 1267, 1280, 1294, 1341, 1351, 1371, 1376, 1384, 1401, 1459, 1485, 1489, 1496, 1502, 1506, 1522, 3014, 3025, 3026, 3028, 3037, 3061, 3066, 3069, 3073, 3083, 3118, 3133, 3142, 3222
Zero-point energy: 128.5 kcal/mol
Entropy at 298.15 K (vibrations below 60 cm^-1 counted as 60): 345.4 J/(mol K)
Rotational constants (GHz): 2.767, 2.248, 1.400

22
C1CC[C@@H]2C[C@H]2CC1 C8H14
H 1.532 -0.503 0.640
H -0.638 2.544 0.870
C -0.312 -1.244 -0.170
C 1.194 0.478 -1.261
H -1.844 -1.538 1.353
C 0.828 -2.154 -0.546
H 1.246 -2.829 0.188
H -0.956 -1.023 -1.015
H 1.028 0.177 -2.297
H -0.242 -1.131 1.960
H -1.679 0.856 2.108
C -1.333 0.552 1.117
C 1.063 -0.685 -0.320
C -0.952 -0.939 1.152
H 0.809 -2.540 -1.555
H 0.648 1.442 1.274
H -2.191 0.668 0.447
H -0.778 1.362 -1.417
C 0.137 1.530 -0.844
H 2.198 0.906 -1.212
C -0.246 1.547 0.654
H 0.489 2.524 -1.126